Computed electron affinities of radicals (gas phase, 298.15 K, from a machine-learned potential, ±3 kJ/mol)

{"radical": "CC(C)COC[S]", "anion": "CC(C)COC[S-]", "electron_affinity_kj_per_mol": 214.9}
{"radical": "C#CN([O])c1cc(C(O)C2(NO)SCCC2F)ncn1", "anion": "C#CN([O-])c1cc(C(O)C2(NO)SCCC2F)ncn1", "electron_affinity_kj_per_mol": 237.9}
{"radical": "[C]#CN(O)c1cc(C(O)C2(NO)SCCC2F)ncn1", "anion": "[C-]#CN(O)c1cc(C(O)C2(NO)SCCC2F)ncn1", "electron_affinity_kj_per_mol": 305.8}
{"radical": "C#CN(O)c1cc(C([O])C2(NO)SCCC2F)ncn1", "anion": "C#CN(O)c1cc(C([O-])C2(NO)SCCC2F)ncn1", "electron_affinity_kj_per_mol": 323.2}